## Bonds broken and formed (calculated, isolated molecules, 298.15 K, bond dissociation enthalpies in kcal/mol, machine-learned potential, ±0.5 kcal/mol)

CSc1nc(C(N)=O)c[nH]1 + ammonia, N -> NC(=O)c1c[nH]c(N)n1 + methanethiol, CS; broken C-S in CSc1nc(C(N)=O)c[nH]1 91.9, N-H in ammonia, N 107.2; formed C-N in NC(=O)c1c[nH]c(N)n1 110.6, S-H in methanethiol, CS 86.1; ΔH 199.1 - 196.7 = 2.4 kcal/mol

CSc1nc(Cl)c[nH]1 + ammonia, N -> CSN + Clc1c[nH]cn1; broken S-C in CSc1nc(Cl)c[nH]1 92.4, N-H in ammonia, N 107.2; formed S-N in CSN 67.1, C-H in Clc1c[nH]cn1 117.6; ΔH 199.6 - 184.7 = 14.9 kcal/mol